**Calculated conformers (isolated molecules, atoms numbered as in the SMILES, hydrogens last, ±0.4 kJ/mol)**

**CN[C@]1(SC)CC[C@@H](S(=O)(=O)[C@H]2CC[C@H]2C(=O)N[C@@H]2CCN2)CN1**

conformer: shape, relative energy (kJ/mol)
1: C1-N2-C3-S4 -53°; N2-C3-S4-C5 -67°; C7-C8-S9-O10 -21°; C8-S9-C12-C13 -41°; C14-C15-C16-O17 20°; N2 on C3 axial; S4 on C3 equatorial; S9 on C8 axial; hydrogen bond N24-H···O11 2.27 Å, 0.0
2: C1-N2-C3-S4 -52°; N2-C3-S4-C5 -50°; C7-C8-S9-O10 -164°; C8-S9-C12-C13 -170°; C14-C15-C16-O17 -162°, 10.2
3: C1-N2-C3-S4 52°; N2-C3-S4-C5 54°; C7-C8-S9-O10 175°; C8-S9-C12-C13 168°; C14-C15-C16-O17 -162°, 12.8
4: C1-N2-C3-S4 63°; N2-C3-S4-C5 176°; C7-C8-S9-O10 54°; C8-S9-C12-C13 78°; C14-C15-C16-O17 -1°, 16.2
5: C1-N2-C3-S4 -69°; N2-C3-S4-C5 -66°; C7-C8-S9-O10 175°; C8-S9-C12-C13 75°; C14-C15-C16-O17 2°, 24.7

**C=C[C@H](CN)O/C=C\CC#N**

1: C1-C2-C3-C4 -119°; C2-C3-C4-N5 177°; C3-C4-N5-H18 65°; C2-C3-O6-C7 -71°; C3-O6-C7-C8 172°, 0.0
2: C1-C2-C3-C4 -117°; C2-C3-C4-N5 177°; C3-C4-N5-H18 -177°; C2-C3-O6-C7 -70°; C3-O6-C7-C8 150°, 0.2
3: C1-C2-C3-C4 -115°; C2-C3-C4-N5 -179°; C3-C4-N5-H18 53°; C2-C3-O6-C7 -70°; C3-O6-C7-C8 166°, 0.7
4: C1-C2-C3-C4 -118°; C2-C3-C4-N5 180°; C3-C4-N5-H18 -64°; C2-C3-O6-C7 -70°; C3-O6-C7-C8 -173°, 0.7
5: C1-C2-C3-C4 -112°; C2-C3-C4-N5 65°; C3-C4-N5-H18 -55°; C2-C3-O6-C7 -66°; C3-O6-C7-C8 172°, 3.1

**C#CC/C=C/O[C@H](C=C)[C@H]1CO1**

1: C2-C3-C4-C5 -121°; C4-C5-O6-C7 8°; C5-O6-C7-C8 -82°; O6-C7-C8-C9 -2°; O6-C7-C10-C11 94°, 0.0
2: C2-C3-C4-C5 -1°; C4-C5-O6-C7 178°; C5-O6-C7-C8 -170°; O6-C7-C8-C9 -4°; O6-C7-C10-C11 -155°, 0.2
3: C2-C3-C4-C5 -1°; C4-C5-O6-C7 0°; C5-O6-C7-C8 -76°; O6-C7-C8-C9 139°; O6-C7-C10-C11 -151°, 0.5
4: C2-C3-C4-C5 -119°; C4-C5-O6-C7 -5°; C5-O6-C7-C8 -162°; O6-C7-C8-C9 127°; O6-C7-C10-C11 -170°, 1.8
5: C2-C3-C4-C5 1°; C4-C5-O6-C7 -6°; C5-O6-C7-C8 -158°; O6-C7-C8-C9 -132°; O6-C7-C10-C11 -166°, 2.3

**C#CC/C=C/O[C@H](C=C)[C@@H]1CO1**

1: C2-C3-C4-C5 -4°; C4-C5-O6-C7 -155°; C5-O6-C7-C8 -162°; O6-C7-C8-C9 2°; O6-C7-C10-C11 -96°, 0.0
2: C2-C3-C4-C5 121°; C4-C5-O6-C7 1°; C5-O6-C7-C8 -76°; O6-C7-C8-C9 141°; O6-C7-C10-C11 -93°, 1.1
3: C2-C3-C4-C5 -122°; C4-C5-O6-C7 -1°; C5-O6-C7-C8 -76°; O6-C7-C8-C9 134°; O6-C7-C10-C11 158°, 1.3
4: C2-C3-C4-C5 -120°; C4-C5-O6-C7 0°; C5-O6-C7-C8 -79°; O6-C7-C8-C9 -140°; O6-C7-C10-C11 -91°, 3.4
5: C2-C3-C4-C5 119°; C4-C5-O6-C7 -155°; C5-O6-C7-C8 -162°; O6-C7-C8-C9 3°; O6-C7-C10-C11 -98°, 4.3